Proton affinities, calculated (isolated molecules, 298.15 K, machine-learned potential, ±0.02 eV)

C#CC=CCSC:

| ion formed | atom | proton affinity (eV) |
| --- | --- | --- |
| C#CC=CC[SH+]C | S | 8.629 |

C#CCC=CCCN:

| ion formed | atom | proton affinity (eV) |
| --- | --- | --- |
| C#CCC=CCC[NH3+] | N | 9.825 |

C#CCC=CS(C)(=O)=O:

| ion formed | atom | proton affinity (eV) |
| --- | --- | --- |
| C#CCC=CS(C)(=O)=[OH+] | O | 8.557 |

C#CCC=CSC:

| ion formed | atom | proton affinity (eV) |
| --- | --- | --- |
| C#CCC=C[SH+]C | S | 8.716 |